Isomers, calculated (isolated molecules, 298.15 K, from a machine-learned potential, ±0.013 eV)

C15H21N3O3:

isomer: ΔH relative to the lowest isomer listed (eV)
O=C(N/C=C\c1c[nH]cn1)[C@H]1CCC[C@H]2CCCO[C@H]2O1: 0.000
O=C(N/C=C/c1c[nH]cn1)[C@H]1CCC[C@@H]2CCCO[C@H]2O1: 0.062
O=C(N/C=C\c1c[nH]cn1)[C@H]1CCC[C@H]2CCCO[C@@H]2O1: 0.062
O=C(N/C=C/c1c[nH]cn1)[C@H]1CCC[C@H]2CCCO[C@H]2O1: 0.073

C12H17N:

CC/C(Cc1ccc(C)cc1)=N\C: 0.000
CC/C(Cc1ccc(C)cc1)=N/C: 0.012

C4H11N3O:

NCCNCC(N)=O: 0.000
CN(CN)C(=O)CN: 0.235
N[C@H]1CN(N)CCO1: 1.526